# Reaction thermochemistry, computed (gas phase, 298.15 K, ±0.9 kcal/mol)

reaction	type	ΔH (kcal/mol)
C#CC1CCN(C(=O)O)C(=O)C1 + methanol, CO -> C#CC1CCN(C(=O)OC)C(=O)C1 + water, O	reverse of the hydrolysis of the C(=O)-O bond	3.3
acetylene, C#C + COC(=O)N1CCC(C)CC1=O -> C#CC1CCN(C(=O)OC)C(=O)C1 + methane, C	reverse of the exchange of groups with methane	-5.3
CCc1c[nH]cn1 + CP(C)c1ccc2c(CC#N)[nH]cc2c1 -> CP(C)c1ccc2c(C(C#N)Cc3c[nH]cn3)[nH]cc2c1 + methane, C	reverse of the exchange of groups with methane	-8.5
CP(C)c1ccc2c(C(C#N)C(Cl)c3c[nH]cn3)[nH]cc2c1 + hydrogen chloride, Cl -> CP(C)c1ccc2c(C(C#N)Cc3c[nH]cn3)[nH]cc2c1 + chlorine, ClCl	reverse of the chlorination of a saturated carbon	27.4